# Geometry of COc1ccc([C@H](Cl)CC(C)(C)C)cc1, C13H19ClO (computed, isolated molecules, Å, at the energy minimum)

Rotational constants (GHz): 0.779, 0.311, 0.258

34
COc1ccc([C@H](Cl)CC(C)(C)C)cc1 C13H19ClO
H 2.3690 -1.5166 -3.9985
C 1.3661 -2.1658 -1.6026
H -0.6919 -2.2571 1.0856
H -2.1236 1.7038 -1.0855
C -1.0110 0.5698 2.0219
H 2.8740 -0.6616 -1.9439
H 2.5755 -3.2322 -4.4125
H -0.7461 0.6273 -0.8531
H -3.2352 2.8411 0.7349
H 3.5536 -2.5119 -3.1155
C -1.4775 1.5940 0.9685
C 2.0861 -1.0168 -1.2985
C 0.4328 0.0867 1.9350
O 1.5620 -2.9282 -2.7091
C 1.7848 -0.3131 -0.1303
C -1.6805 0.9681 -0.4120
H -0.1707 -3.5147 -0.9819
H 2.3489 0.5814 0.1027
H -3.5455 1.3175 1.5712
C 2.5768 -2.5117 -3.6018
H -0.2944 3.1940 1.8449
C 0.7774 -0.7276 0.7261
H 1.1177 0.9273 2.0106
C -0.4933 2.7576 0.8640
C 0.3639 -2.6094 -0.7327
H -2.3569 0.1138 -0.3550
C -2.8261 2.1292 1.4528
C 0.0773 -1.8983 0.4147
H -1.6741 -0.2986 1.9945
H -1.1319 1.0232 3.0082
H -2.7247 2.6348 2.4140
H -0.9040 3.5401 0.2248
H 0.4559 2.4429 0.4290
Cl 0.7655 -0.8890 3.4292